## Computed acidities of CN(C)c1ccc(S)o1 (isolated molecules, 298.15 K, ±2 kJ/mol)

ion formed: atom; deprotonation enthalpy (kJ/mol)
CN(C)c1ccc([S-])o1: S; 1419.6